Computed conformers (isolated molecules, atoms numbered as in the SMILES, hydrogens last, ±0.4 kJ/mol)

CO[C@@H]1[C@@H](S(N)(=O)=O)NC[C@]2(N(C)c3cncc(Cl)n3)NC[C@]12Cl:

conformer: shape | ΔE (kJ/mol)
1: C1-O2-C3-C4 -125°; C3-C4-S5-N6 -170°; C4-S5-N6-H30 105°; C10-C11-N12-C13 -85°; C11-N12-C14-C15 -173° | 0.0
2: C1-O2-C3-C4 -123°; C3-C4-S5-N6 -177°; C4-S5-N6-H30 107°; C10-C11-N12-C13 68°; C11-N12-C14-C15 -10° | 7.5
3: C1-O2-C3-C4 -129°; C3-C4-S5-N6 82°; C4-S5-N6-H30 -146°; C10-C11-N12-C13 64°; C11-N12-C14-C15 172°; hydrogen bond N21-H···N20 2.10 Å | 10.3
4: C1-O2-C3-C4 -137°; C3-C4-S5-N6 -89°; C4-S5-N6-H30 95°; C10-C11-N12-C13 79°; C11-N12-C14-C15 -10° | 11.5
5: C1-O2-C3-C4 -86°; C3-C4-S5-N6 49°; C4-S5-N6-H30 114°; C10-C11-N12-C13 74°; C11-N12-C14-C15 -10° | 17.0

CO[C@@H]1[C@H](S(N)(=O)=O)NC[C@@]2(N(C)c3cncc(Cl)n3)NC[C@]12Cl:

1: C1-O2-C3-C4 -156°; C3-C4-S5-N6 -69°; C4-S5-N6-H30 -68°; C10-C11-N12-C13 -34°; C11-N12-C14-C15 -70°; O2 on C3 axial; S5 on C4 equatorial; N12 on C11 axial; N21 on C11 equatorial; C22 on C23 equatorial; Cl24 on C23 axial; hydrogen bond N6-H···O2 2.18 Å | 0.0
2: C1-O2-C3-C4 -148°; C3-C4-S5-N6 157°; C4-S5-N6-H30 -128°; C10-C11-N12-C13 79°; C11-N12-C14-C15 124°; O2 on C3 axial; S5 on C4 equatorial; N12 on C11 axial; N21 on C11 equatorial; C22 on C23 equatorial; Cl24 on C23 axial | 2.2
3: C1-O2-C3-C4 -147°; C3-C4-S5-N6 -80°; C4-S5-N6-H30 91°; C10-C11-N12-C13 56°; C11-N12-C14-C15 119°; O2 on C3 axial; S5 on C4 equatorial; N12 on C11 axial; N21 on C11 equatorial; C22 on C23 equatorial; Cl24 on C23 axial; hydrogen bond N21-H···N20 2.23 Å | 3.6
4: C1-O2-C3-C4 -158°; C3-C4-S5-N6 -72°; C4-S5-N6-H30 93°; C10-C11-N12-C13 -32°; C11-N12-C14-C15 133°; O2 on C3 axial; S5 on C4 equatorial; N12 on C11 axial; N21 on C11 equatorial; C22 on C23 equatorial; Cl24 on C23 axial | 5.4
5: C1-O2-C3-C4 -149°; C3-C4-S5-N6 -80°; C4-S5-N6-H30 95°; C10-C11-N12-C13 74°; C11-N12-C14-C15 124°; O2 on C3 axial; S5 on C4 equatorial; N12 on C11 axial; N21 on C11 equatorial; C22 on C23 equatorial; Cl24 on C23 axial | 5.5

O=C(N[C@@]1(F)Cc2ncsc21)c1ccccc1:

1: O1-C2-N3-C4 6°; C2-N3-C4-F5 80°; O1-C2-C12-C13 155° | 0.0
2: O1-C2-N3-C4 6°; C2-N3-C4-F5 82°; O1-C2-C12-C13 -161° | 1.9
3: O1-C2-N3-C4 -7°; C2-N3-C4-F5 -72°; O1-C2-C12-C13 -155° | 4.7
4: O1-C2-N3-C4 8°; C2-N3-C4-F5 180°; O1-C2-C12-C13 159° | 10.0
5: O1-C2-N3-C4 1°; C2-N3-C4-F5 -178°; O1-C2-C12-C13 22° | 10.6

CN1[C@@H](F)C[C@@H](Cl)[C@@]1(S)S(=O)(=O)c1nnsn1:

1: C6-C8-S9-H25 -180°; C6-C8-S10-O11 -40°; C8-S10-C13-N14 -119° | 0.0
2: C6-C8-S9-H25 72°; C6-C8-S10-O11 -179°; C8-S10-C13-N14 59° | 3.1
3: C6-C8-S9-H25 67°; C6-C8-S10-O11 -55°; C8-S10-C13-N14 107° | 8.6
4: C6-C8-S9-H25 77°; C6-C8-S10-O11 47°; C8-S10-C13-N14 -88° | 9.5
5: C6-C8-S9-H25 69°; C6-C8-S10-O11 92°; C8-S10-C13-N14 -79° | 11.9